Enthalpies of homolysis of FC(F)(F)CCCCCCl, computed (gas phase, 298.15 K, ±2 kJ/mol)

bond: radicals formed, enthalpy of homolysis (kJ/mol)
C-F: fluorine atom ([F]) + F[C](F)CCCCCCl, 534
C-C: F[C](F)F + [CH2]CCCCCl, 425
C-C: [CH2]C(F)(F)F + [CH2]CCCCl, 387
C-C: [CH2]CC(F)(F)F + [CH2]CCCl, 377
C-C: [CH2]CCC(F)(F)F + [CH2]CCl, 372
C-C: [CH2]CCCC(F)(F)F + [CH2]Cl, 369
C-Cl: [CH2]CCCCC(F)(F)F + chlorine atom ([Cl]), 354
C-H: FC(F)(F)[CH]CCCCCl + hydrogen atom ([H]), 427
C-H: FC(F)(F)C[CH]CCCCl + hydrogen atom ([H]), 414
C-H: FC(F)(F)CC[CH]CCCl + hydrogen atom ([H]), 415
C-H: FC(F)(F)CCC[CH]CCl + hydrogen atom ([H]), 410
C-H: FC(F)(F)CCCC[CH]Cl + hydrogen atom ([H]), 407